Computed conformers of CSC/N=C/OC(C)=O (isolated molecules, atoms numbered as in the SMILES, hydrogens last, from a machine-learned potential, ±0.1 kcal/mol)

conformer	shape	energy above the lowest (kcal/mol)
1	C1-S2-C3-N4 -64°; S2-C3-N4-C5 -114°; N4-C5-O6-C7 176°; C5-O6-C7-C8 179°	0.00
2	C1-S2-C3-N4 69°; S2-C3-N4-C5 -111°; N4-C5-O6-C7 -178°; C5-O6-C7-C8 -178°	0.11
3	C1-S2-C3-N4 -177°; S2-C3-N4-C5 -110°; N4-C5-O6-C7 177°; C5-O6-C7-C8 179°	2.19
4	C1-S2-C3-N4 54°; S2-C3-N4-C5 98°; N4-C5-O6-C7 46°; C5-O6-C7-C8 -167°	3.72